## Calculated conformers of COc1cccc(C(=O)OCC(=O)O)c1 (isolated molecules, atoms numbered as in the SMILES, hydrogens last, ±0.4 kJ/mol)

{"conformer": "1", "shape": "C1-O2-C3-C4 -179°; C6-C7-C8-O9 -178°; C7-C8-O10-C11 -176°; C8-O10-C11-C12 75°; O10-C11-C12-O13 4°", "delta_e_kj_per_mol": 0.0}
{"conformer": "2", "shape": "C1-O2-C3-C4 -179°; C6-C7-C8-O9 4°; C7-C8-O10-C11 -176°; C8-O10-C11-C12 75°; O10-C11-C12-O13 5°", "delta_e_kj_per_mol": 1.4}
{"conformer": "3", "shape": "C1-O2-C3-C4 179°; C6-C7-C8-O9 -177°; C7-C8-O10-C11 -180°; C8-O10-C11-C12 70°; O10-C11-C12-O13 -167°", "delta_e_kj_per_mol": 2.7}
{"conformer": "4", "shape": "C1-O2-C3-C4 0°; C6-C7-C8-O9 -176°; C7-C8-O10-C11 -177°; C8-O10-C11-C12 74°; O10-C11-C12-O13 6°", "delta_e_kj_per_mol": 3.4}